Tautomeric equilibria, calculated (gas phase, 298.15 K, ±0.5 kcal/mol)

tautomer A: tautomer B, ΔH (A to B) (kcal/mol), ΔG (A to B) (kcal/mol)
COC(=O)CC(Cl)C(N)=O: COC(O)=CC(Cl)C(=N)O, 36.1, 36.5
COC(=O)CC(Cl)C(N)=O: COC(O)=CC(Cl)=C(N)O, 41.1, 41.8
COC(=O)CC(Cl)C(N)=O: COC(=O)CC(Cl)C(=N)O, 12.8, 12.6
COC(=O)CC(Cl)C(N)=O: COC(=O)CC(Cl)=C(N)O, 19.6, 19.9
COC(=O)CC([SiH3])Cl: COC(O)=CC([SiH3])Cl, 23.1, 22.6
COCC(Cl)OC(C)=O: C=C(O)OC(Cl)COC, 26.5, 27.0
COc1ccc(C(Cl)COC(C)=O)cc1: C=C(O)OCC(Cl)c1ccc(OC)cc1, 26.4, 26.8
COc1ccc(CC(Cl)C=O)cc1: COc1ccc(CC(Cl)=CO)cc1, 4.1, 4.3
CP(C)CC(Cl)CC(=O)O: CP(C)CC(Cl)C=C(O)O, 23.1, 23.2
CS(=O)CC(Cl)C(N)=O: CS(=O)CC(Cl)=C(N)O, 12.2, 13.3
CS(=O)CC(Cl)C(N)=O: CS(=O)CC(Cl)C(=N)O, 12.6, 12.9
CS(=O)CC(Cl)CC(=O)O: CS(=O)CC(Cl)C=C(O)O, 18.7, 18.6